## Electron affinities of radicals (calculated, gas phase, 298.15 K, ±2 kJ/mol)

radical: anion; electron affinity (kJ/mol)
- C=C(C=Cc1ccc(Cl)cc1)CC[O]: C=C(C=Cc1ccc(Cl)cc1)CC[O-]; 225.9